# Torsional energies of O=Cc1cc(=O)c2ccccc2o1 (calculated, gas phase, the rest relaxed at each angle, atoms numbered as in the SMILES, hydrogens last, from a machine-learned potential, ±0.1 kcal/mol)

O1-C2-C3-C4 angle (degrees): relative energy (kcal/mol)
- -165: 0.4
- -150: 1.4
- -135: 3.1
- -120: 5.1
- -105: 6.8
- -90: 7.2
- -75: 6.1
- -60: 4.4
- -45: 2.7
- -30: 1.4
- -15: 0.5
- 0: 0.2
- 15: 0.5
- 30: 1.4
- 45: 2.7
- 60: 4.4
- 75: 6.1
- 90: 7.2
- 105: 6.8
- 120: 5.1
- 135: 3.1
- 150: 1.4
- 165: 0.4
- 180: 0.0